Computed positions (Å), relaxed molecules. Atoms in no particular order

atom x y z
C1 -0.644 -1.305 1.410
H2 1.555 0.654 2.402
H3 0.726 -1.331 -1.211
H4 1.782 0.042 -0.807
C5 -0.378 -0.500 2.702
O6 -0.231 0.480 -0.939
H7 -1.223 2.943 -2.296
H8 0.151 1.235 1.479
H9 -1.472 -0.880 0.846
C10 0.704 -0.780 0.868
P11 -0.258 1.062 -2.392
O12 -0.786 -0.166 -3.237
C13 0.828 -0.438 -0.591
H14 0.123 -1.110 3.453
O15 0.969 1.669 -2.893
H16 -1.222 0.008 3.162
H17 -0.489 -0.112 -4.148
O18 -1.506 2.025 -2.326
C19 0.632 0.358 1.909
H20 1.510 -1.473 1.117
H21 -0.773 -2.382 1.492

Bonds of each atom but hydrogen, with their lengths:
C1: C5 1.545, H9 1.088, C10 1.545, H21 1.088
C5: C1 1.545, H14 1.090, H16 1.087, C19 1.544
O6: P11 1.565, C13 1.444
C10: C1 1.545, C13 1.504, C19 1.544, H20 1.092
P11: O6 1.565, O12 1.581, O15 1.458, O18 1.578
O12: P11 1.581, H17 0.960
C13: H3 1.092, H4 1.090, O6 1.444, C10 1.504
O15: P11 1.458
O18: H7 0.961, P11 1.578
C19: H2 1.087, C5 1.544, H8 1.089, C10 1.544

Double bond: P11=O15

SMILES: O=P(O)(O)OCC1CCC1

Atoms in the order of the SMILES: O15, P11, O12, O18, O6, C13, C10, C1, C5, C19

---

atom x y z
C1 1.883 1.419 1.644
O2 -3.774 -2.384 -1.122
H3 4.994 2.169 1.313
H4 1.127 1.766 2.334
C5 -3.474 -1.265 -1.449
O6 0.075 -0.937 -0.298
H7 3.878 1.851 -0.039
C8 0.206 -0.004 0.669
H9 -2.336 0.317 -0.625
C10 4.123 1.609 0.995
H11 -5.129 -0.953 -2.250
H12 2.288 0.111 -0.001
H13 -1.712 -0.322 -2.137
H14 4.313 0.540 1.086
C15 -2.156 -0.602 -1.180
H16 -1.626 -1.730 0.578
O17 -0.705 0.340 1.385
C18 -1.229 -1.522 -0.411
H19 -1.079 -2.456 -0.942
O20 -4.314 -0.453 -2.122
C21 1.581 0.503 0.711
O22 3.065 2.000 1.860

Bonds of each atom but hydrogen, with their lengths:
C1: H4 1.081, C21 1.342, O22 1.335
O2: C5 1.204
C5: O2 1.204, C15 1.500, O20 1.348
O6: C8 1.350, C18 1.434
C8: O6 1.350, O17 1.209, C21 1.466
C10: H3 1.083, H7 1.090, H14 1.090, O22 1.421
C15: C5 1.500, H9 1.089, H13 1.092, C18 1.516
O17: C8 1.209
C18: O6 1.434, C15 1.516, H16 1.086, H19 1.085
O20: C5 1.348, H11 0.965
C21: C1 1.342, C8 1.466, H12 1.077
O22: C1 1.335, C10 1.421

Double bonds: C1=C21, O2=C5, C8=O17

C1=C21 E: O22 and C8 on opposite sides

SMILES: CO/C=C/C(=O)OCCC(=O)O

Atoms in the order of the SMILES: C10, O22, C1, C21, C8, O17, O6, C18, C15, C5, O2, O20